Computed deprotonation enthalpies (gas phase, 298.15 K, ±2 kJ/mol)

CN(CCC(=O)c1ncccc1C(O)S(C)(=O)=O)C1CN1CN:

ion formed: atom | deprotonation enthalpy (kJ/mol)
CN(C[CH-]C(=O)c1ncccc1C(O)S(C)(=O)=O)C1CN1CN: C | 1406.7
CN(CCC(=O)c1ncccc1[C-](O)S(C)(=O)=O)C1CN1CN: C | 1474.9
[CH2-]S(=O)(=O)C(O)c1cccnc1C(=O)CCN(C)C1CN1CN: C | 1487.8
CN(CCC(=O)c1ncccc1C(O)S(C)(=O)=O)C1CN1C[NH-]: N | 1612.3

CS(=O)(=O)c1cccc(C(=O)CC2CC2)c1:

CS(=O)(=O)c1cccc(C(=O)[CH-]C2CC2)c1: C | 1461.4
[CH2-]S(=O)(=O)c1cccc(C(=O)CC2CC2)c1: C | 1497.1

N#Cc1ccc(C(=O)C2CO2)cc1:

N#Cc1ccc(C(=O)[C-]2CO2)cc1: C | 1493.8

C=CCC(C(=O)O)C(=O)O:

C=CCC(C(=O)[O-])C(=O)O: O | 1332.6
C=CC[C-](C(=O)O)C(=O)O: C | 1382.5

NC(CCC(=O)O)OC(F)(F)F:

NC(CCC(=O)[O-])OC(F)(F)F: O | 1399.0
NC(C[CH-]C(=O)O)OC(F)(F)F: C | 1482.6

COc1ccc2cc(CO)c(F)c(C)c2c1:

COc1ccc2cc(C[O-])c(F)c(C)c2c1: O | 1531.9

CC(CCC(F)(F)F)S(C)(=O)=O:

[CH2-]S(=O)(=O)C(C)CCC(F)(F)F: C | 1499.4
C[C-](CCC(F)(F)F)S(C)(=O)=O: C | 1514.7